Computed electron affinities of radicals (gas phase, 298.15 K, machine-learned potential, ±2 kJ/mol)

| radical | anion | electron affinity (kJ/mol) |
| --- | --- | --- |
| O=C(O)[CH]OC[N+](=O)[O-] | O=C(O)[CH-]OC[N+](=O)[O-] | 206 |
| [O]C(=O)COC[N+](=O)[O-] | O=C([O-])COC[N+](=O)[O-] | 406 |